Computed reaction enthalpies from bond strengths (gas phase, 298.15 K, bond dissociation enthalpies in kJ/mol, machine-learned potential, ±2 kJ/mol):

C[Si](C)(C)CCc1ccccc1 + bromine, BrBr → BrCc1ccccc1 + C[Si](C)(C)CBr: ΔH -29.5 kJ/mol
  broken: C-C in C[Si](C)(C)CCc1ccccc1 312.7, Br-Br in bromine, BrBr 192.5
  formed: C-Br in BrCc1ccccc1 244.8, C-Br in C[Si](C)(C)CBr 289.9

Cc1ccc(CCBr)cc1 + chlorine, ClCl → Cc1ccc(CCBr)c(Cl)c1 + hydrogen chloride, Cl: ΔH -125.6 kJ/mol
  broken: C-H in Cc1ccc(CCBr)cc1 470.9, Cl-Cl in chlorine, ClCl 242.0
  formed: C-Cl in Cc1ccc(CCBr)c(Cl)c1 407.4, H-Cl in hydrogen chloride, Cl 431.1

Cc1ccc(CCN)cc1 + hydrogen, [H][H] → ethylamine, CCN + toluene, Cc1ccccc1: ΔH -27.7 kJ/mol
  broken: C-C in Cc1ccc(CCN)cc1 435.0, H-H in hydrogen, [H][H] 435.4
  formed: C-H in ethylamine, CCN 425.7, C-H in toluene, Cc1ccccc1 472.4

Cc1ccc(CCc2ccc([N+](=O)[O-])cc2)cc1 + hydrogen peroxide, OO → Cc1ccc(CO)cc1 + O=[N+]([O-])c1ccc(CO)cc1: ΔH -190.5 kJ/mol
  broken: C-C in Cc1ccc(CCc2ccc([N+](=O)[O-])cc2)cc1 276.2, O-O in hydrogen peroxide, OO 209.5
  formed: C-O in Cc1ccc(CO)cc1 339.7, C-O in O=[N+]([O-])c1ccc(CO)cc1 336.5